Isomers, computed (gas phase, 298.15 K, ±0.2 kcal/mol)

C11H18O2:

isomer: relative enthalpy (kcal/mol)
COC(=O)[C@@H]1C[C@@H]1/C=C/C(C)(C)C: 0.0
COC(=O)[C@@H]1C[C@H]1/C=C/C(C)(C)C: 0.0
COC(=O)[C@@H]1C[C@H]1/C=C\C(C)(C)C: 2.6
COC(=O)[C@@H]1C[C@@H]1/C=C\C(C)(C)C: 4.2

C7H10O3:

CC(=O)/C=C(\O)CC(C)=O: 0.0
CC(=O)/C=C(/O)CC(C)=O: 5.9